Calculated bond dissociation enthalpies (gas phase, 298.15 K, ±0.5 kcal/mol):

**C=CSC(C=C)OC**

bond: radicals formed | bond dissociation enthalpy (kcal/mol)
C-S: [CH]=C (vinyl radical) + C=CC([S])OC | 86.2
C-S: C=C[S] + C=C[CH]OC | 51.5
C-C: C=CS[CH]OC + [CH]=C (vinyl radical) | 95.5
C-O: C=C[CH]SC=C + C[O] (methoxy radical) | 69.6
C-O: C=CSC([O])C=C + [CH3] (methyl radical) | 81.1
C-H: [CH]=CSC(C=C)OC + [H] (hydrogen atom) | 111.2
C-H: C=[C]SC(C=C)OC + [H] (hydrogen atom) | 104.8
C-H: C=CS[C](C=C)OC + [H] (hydrogen atom) | 81.6
C-H: C=[C]C(OC)SC=C + [H] (hydrogen atom) | 109.4
C-H: [CH]=CC(OC)SC=C + [H] (hydrogen atom) | 112.6
C-H: [CH2]OC(C=C)SC=C + [H] (hydrogen atom) | 97.6

**c1ccc(CC2CCO2)cc1**

C-C: [c]1ccccc1 (phenyl radical) + [CH2]C1CCO1 | 103.7
C-C: [CH2]c1ccccc1 (benzyl radical) + [CH]1CCO1 | 77.0
C-H: [c]1ccc(CC2CCO2)cc1 + [H] (hydrogen atom) | 112.8
C-H: [c]1cccc(CC2CCO2)c1 + [H] (hydrogen atom) | 112.4
C-H: [c]1ccccc1CC1CCO1 + [H] (hydrogen atom) | 112.2
C-H: [CH](c1ccccc1)C1CCO1 + [H] (hydrogen atom) | 89.8
C-H: c1ccc(C[C]2CCO2)cc1 + [H] (hydrogen atom) | 94.5
C-H: [CH]1COC1Cc1ccccc1 + [H] (hydrogen atom) | 102.0
C-H: [CH]1CC(Cc2ccccc2)O1 + [H] (hydrogen atom) | 95.7